Reaction energies, computed (isolated molecules, 298.15 K, machine-learned potential, ±0.9 kcal/mol)

reaction                                                                                                       heat of reaction (kcal/mol)  ΔG (kcal/mol)
CSc1cccc(NC(=O)CC#N)c1 + ClCl (chlorine) → CSc1ccc(Cl)c(NC(=O)CC#N)c1 + Cl (hydrogen chloride)                 -29.3                        -28.6
CSc1cccc(NC(=O)CC#N)c1 + O[N+](=O)[O-] (nitric acid) → CSc1ccc([N+](=O)[O-])c(NC(=O)CC#N)c1 + O (water)        -28.2                        -26.1
CSc1cccc(NC(=O)CC#N)c1 + O (water) → CSc1cccc(NC(=O)CC(N)=O)c1                                                 -21.0                        -9.4
CSc1cccc(NC(=O)CC#N)c1 + C (methane) → C#N (hydrogen cyanide) + CCC(=O)Nc1cccc(SC)c1                           8.0                          7.1
CSc1cccc(NC(=O)CC#N)c1 + ClCl (chlorine) → N#CCC(=O)Nc1cccc(SCCl)c1 + Cl (hydrogen chloride)                   -25.6                        -24.9
CSc1cccc(NC(=O)CC#N)c1 + ClCl (chlorine) → CSc1cccc(NC(=O)C(Cl)C#N)c1 + Cl (hydrogen chloride)                 -19.8                        -18.9
CSc1cccc(NC(=O)CC#N)c1 + C (methane) → CC#N (acetonitrile) + CSc1cccc(NC(C)=O)c1                               0.0                          -2.0
CSc1cccc(NC(=O)CC#N)c1 + ClCl (chlorine) → CSc1cccc(NC(=O)CC#N)c1Cl + Cl (hydrogen chloride)                   -26.9                        -26.2
CSc1cccc(NC(=O)CC(=O)O)c1 + ClCl (chlorine) → CSc1cc(NC(=O)CC(=O)O)ccc1Cl + Cl (hydrogen chloride)             -28.9                        -28.1
CSc1cccc(NC(=O)CC(=O)O)c1 + O[N+](=O)[O-] (nitric acid) → CSc1cc(NC(=O)CC(=O)O)ccc1[N+](=O)[O-] + O (water)    -24.8                        -23.3
CSc1cccc(NC(=O)CC(=O)O)c1 + ClCl (chlorine) → CSc1cccc(NC(=O)C(Cl)C(=O)O)c1 + Cl (hydrogen chloride)           -21.5                        -20.7
CSc1cccc(NC(=O)CC(=O)O)c1 + CO (methanol) → COC(=O)CC(=O)Nc1cccc(SC)c1 + O (water)                             -5.5                         -3.9
CSc1cccc(NC(=O)CC(=O)O)c1 + CN (methylamine) → CNC(=O)CC(=O)Nc1cccc(SC)c1 + O (water)                          -8.3                         -7.3
CSc1cccc(NC(=O)CC(=O)O)c1 + C (methane) → CCC(=O)Nc1cccc(SC)c1 + O=CO (formic acid)                            9.6                          6.9
CSc1cccc(NC(=O)CC(=O)O)c1 + ClCl (chlorine) → CSc1cccc(NC(=O)CC(=O)O)c1Cl + Cl (hydrogen chloride)             -26.7                        -26.0
CSc1cccc(NC(=O)CC(=O)O)c1 + O[N+](=O)[O-] (nitric acid) → CSc1ccc([N+](=O)[O-])c(NC(=O)CC(=O)O)c1 + O (water)  -28.8                        -26.8
CSc1cccc(NC(=O)CC(C)=O)c1 + NO (hydroxylamine) → CSc1cccc(NC(=O)CC(C)=NO)c1 + O (water)                        -11.7                        -9.6
CSc1cccc(NC(=O)CC(C)=O)c1 + CO (methanol) → COC(C)(O)CC(=O)Nc1cccc(SC)c1                                       -10.1                        4.0
CSc1cccc(NC(=O)CC(C)=O)c1 + ClCl (chlorine) → CSc1ccc(Cl)c(NC(=O)CC(C)=O)c1 + Cl (hydrogen chloride)           -29.2                        -28.5
CSc1cccc(NC(=O)CC(C)=O)c1 + C#N (hydrogen cyanide) → CSc1cccc(NC(=O)CC(C)(O)C#N)c1                             -10.9                        1.4
CSc1cccc(NC(=O)CC(C)=O)c1 + O[N+](=O)[O-] (nitric acid) → CSc1cc(NC(=O)CC(C)=O)cc([N+](=O)[O-])c1 + O (water)  -30.4                        -28.9
CSc1cccc(NC(=O)CC(C)=O)c1 + OO (hydrogen peroxide) → CC(=O)CC(=O)Nc1cccc(S(C)=O)c1 + O (water)                 -50.7                        -49.2
CSc1cccc(NC(=O)CC(C)=O)c1 + O (water) → CSc1cccc(NC(=O)CC(C)(O)O)c1                                            -7.3                         5.1
CSc1cccc(NC(=O)CC(C)=O)c1 + C (methane) → CCC(C)=O (2-butanone) + CSc1cccc(NC=O)c1                             9.3                          6.0